Computed bond dissociation enthalpies (gas phase, 298.15 K, machine-learned potential, ±0.5 kcal/mol)

ClC1CCSCS1:

| bond | radicals formed | bond dissociation enthalpy (kcal/mol) |
| --- | --- | --- |
| C-Cl | chlorine atom, [Cl] + [CH]1CCSCS1 | 77.8 |
| C-H | ClC1CCS[CH]S1 + hydrogen atom, [H] | 89.7 |
| C-H | Cl[C]1CCSCS1 + hydrogen atom, [H] | 92.7 |
| C-H | ClC1C[CH]SCS1 + hydrogen atom, [H] | 95.1 |
| C-H | ClC1[CH]CSCS1 + hydrogen atom, [H] | 97.7 |

O=[N+]([O-])CCCCS:

| bond | radicals formed | bond dissociation enthalpy (kcal/mol) |
| --- | --- | --- |
| C-N | O=[N+][O-] + [CH2]CCCS | 62.5 |
| C-S | [CH2]CCC[N+](=O)[O-] + sulfanyl radical, [SH] | 75.0 |
| C-C | [CH2]CC[N+](=O)[O-] + [CH2]S | 84.0 |
| S-H | O=[N+]([O-])CCCC[S] + hydrogen atom, [H] | 87.1 |
| C-C | [CH2]C[N+](=O)[O-] + [CH2]CS | 90.3 |
| C-C | [CH2][N+](=O)[O-] + [CH2]CCS | 91.0 |
| C-H | O=[N+]([O-])CCC[CH]S + hydrogen atom, [H] | 93.7 |
| C-H | O=[N+]([O-])[CH]CCCS + hydrogen atom, [H] | 96.8 |
| C-H | O=[N+]([O-])CC[CH]CS + hydrogen atom, [H] | 98.2 |
| C-H | O=[N+]([O-])C[CH]CCS + hydrogen atom, [H] | 99.6 |

OCc1cc2cccc(F)c2[nH]1:

| bond | radicals formed | bond dissociation enthalpy (kcal/mol) |
| --- | --- | --- |
| C-O | hydroxyl radical, [OH] + [CH2]c1cc2cccc(F)c2[nH]1 | 79.3 |
| C-H | O[CH]c1cc2cccc(F)c2[nH]1 + hydrogen atom, [H] | 82.6 |
| N-H | OCC1=Cc2cccc(F)c2[N]1 + hydrogen atom, [H] | 91.5 |
| O-H | [O]Cc1cc2cccc(F)c2[nH]1 + hydrogen atom, [H] | 105.6 |
| C-C | [CH2]O + Fc1cccc2c[c][nH]c12 | 107.9 |
| C-H | OCc1cc2c[c]cc(F)c2[nH]1 + hydrogen atom, [H] | 113.3 |
| C-H | OCc1cc2[c]ccc(F)c2[nH]1 + hydrogen atom, [H] | 114.0 |
| C-H | OCc1cc2cc[c]c(F)c2[nH]1 + hydrogen atom, [H] | 115.4 |
| C-H | OCc1[c]c2cccc(F)c2[nH]1 + hydrogen atom, [H] | 120.0 |
| C-F | OCc1cc2ccc[c]c2[nH]1 + fluorine atom, [F] | 126.0 |

NC(=O)NC(=O)O:

| bond | radicals formed | bond dissociation enthalpy (kcal/mol) |
| --- | --- | --- |
| C-N | N[C]=O + [NH]C(=O)O | 105.1 |
| C-N | amino radical, [NH2] + O=[C]NC(=O)O | 105.2 |
| C-N | [NH]C(N)=O + O=[C]O | 107.1 |
| C-O | NC(=O)N[C]=O + hydroxyl radical, [OH] | 110.7 |
| O-H | NC(=O)NC([O])=O + hydrogen atom, [H] | 113.2 |
| N-H | [NH]C(=O)NC(=O)O + hydrogen atom, [H] | 114.2 |
| N-H | NC(=O)[N]C(=O)O + hydrogen atom, [H] | 116.5 |

c1ccc(CCCCCC2CC2)cc1:

| bond | radicals formed | bond dissociation enthalpy (kcal/mol) |
| --- | --- | --- |
| C-C | benzyl radical, [CH2]c1ccccc1 + [CH2]CCCC1CC1 | 77.5 |
| C-C | [CH2]CCCc1ccccc1 + [CH2]C1CC1 | 86.3 |
| C-H | [CH](CCCCC1CC1)c1ccccc1 + hydrogen atom, [H] | 88.8 |
| C-C | [CH2]CCc1ccccc1 + [CH2]CC1CC1 | 89.3 |
| C-C | [CH2]Cc1ccccc1 + [CH2]CCC1CC1 | 89.7 |
| C-H | [CH](CCCCc1ccccc1)C1CC1 + hydrogen atom, [H] | 96.5 |
| C-H | [CH](CCc1ccccc1)CCC1CC1 + hydrogen atom, [H] | 97.8 |
| C-H | [CH](CCCC1CC1)Cc1ccccc1 + hydrogen atom, [H] | 98.2 |
| C-C | [CH2]CCCCc1ccccc1 + [CH]1CC1 | 98.5 |
| C-H | [CH](CCCc1ccccc1)CC1CC1 + hydrogen atom, [H] | 98.5 |
| C-C | phenyl radical, [c]1ccccc1 + [CH2]CCCCC1CC1 | 103.0 |
| C-H | c1ccc(CCCCC[C]2CC2)cc1 + hydrogen atom, [H] | 105.9 |
| C-H | [CH]1CC1CCCCCc1ccccc1 + hydrogen atom, [H] | 108.7 |
| C-H | [c]1cccc(CCCCCC2CC2)c1 + hydrogen atom, [H] | 112.4 |
| C-H | [c]1ccccc1CCCCCC1CC1 + hydrogen atom, [H] | 112.5 |
| C-H | [c]1ccc(CCCCCC2CC2)cc1 + hydrogen atom, [H] | 112.9 |

COC(=O)c1cccc(N)c1SC:

| bond | radicals formed | bond dissociation enthalpy (kcal/mol) |
| --- | --- | --- |
| C-S | COC(=O)c1cccc(N)c1[S] + methyl radical, [CH3] | 64.7 |
| C-O | methyl radical, [CH3] + CSc1c(N)cccc1C([O])=O | 78.6 |
| C-S | COC(=O)c1[c]c(N)ccc1 + C[S] | 85.9 |
| N-H | COC(=O)c1cccc([NH])c1SC + hydrogen atom, [H] | 93.0 |
| C-H | [CH2]Sc1c(N)cccc1C(=O)OC + hydrogen atom, [H] | 96.3 |
| C-O | methoxy radical, C[O] + CSc1c(N)cccc1[C]=O | 98.0 |
| C-H | [CH2]OC(=O)c1cccc(N)c1SC + hydrogen atom, [H] | 99.3 |
| C-N | COC(=O)c1ccc[c]c1SC + amino radical, [NH2] | 103.9 |
| C-C | CO[C]=O + CSc1[c]cccc1N | 104.2 |
| C-H | COC(=O)c1c[c]cc(N)c1SC + hydrogen atom, [H] | 112.7 |
| C-H | COC(=O)c1cc[c]c(N)c1SC + hydrogen atom, [H] | 112.9 |
| C-H | COC(=O)c1[c]ccc(N)c1SC + hydrogen atom, [H] | 114.2 |

FC(F)(F)c1ccc(C2=NCCO2)cc1:

| bond | radicals formed | bond dissociation enthalpy (kcal/mol) |
| --- | --- | --- |
| C-H | FC(F)(F)c1ccc(C2=N[CH]CO2)cc1 + hydrogen atom, [H] | 83.4 |
| C-H | FC(F)(F)c1ccc(C2=NC[CH]O2)cc1 + hydrogen atom, [H] | 95.4 |
| C-C | F[C](F)F + [c]1ccc(C2=NCCO2)cc1 | 110.3 |
| C-H | FC(F)(F)c1[c]cc(C2=NCCO2)cc1 + hydrogen atom, [H] | 114.4 |
| C-H | FC(F)(F)c1c[c]c(C2=NCCO2)cc1 + hydrogen atom, [H] | 114.6 |
| C-F | fluorine atom, [F] + F[C](F)c1ccc(C2=NCCO2)cc1 | 117.7 |
| C-C | FC(F)(F)c1cc[c]cc1 + [C]1=NCCO1 | 123.2 |